## Conformers, calculated (isolated molecules, atoms numbered as in the SMILES, hydrogens last, machine-learned potential, ±0.4 kJ/mol)

### NN[C@@H]1CCC[C@H]2CCC[C@@H]21

| conformer | shape | energy above the lowest (kJ/mol) |
| --- | --- | --- |
| 1 | H12-N1-N2-C3 158°; N1-N2-C3-C4 -70°; N2 on C3 axial; C8 on C7 equatorial; C10 on C11 equatorial | 0.0 |
| 2 | H12-N1-N2-C3 150°; N1-N2-C3-C4 -149°; N2 on C3 axial; C8 on C7 equatorial; C10 on C11 equatorial | 7.2 |
| 3 | H12-N1-N2-C3 30°; N1-N2-C3-C4 -150° | 17.8 |
| 4 | H12-N1-N2-C3 -30°; N1-N2-C3-C4 57°; N2 on C3 axial; C8 on C7 equatorial; C10 on C11 equatorial | 18.5 |

### NN[C@@H]1CCC[C@H]2CCC[C@H]21

| conformer | shape | energy above the lowest (kJ/mol) |
| --- | --- | --- |
| 1 | H12-N1-N2-C3 88°; N1-N2-C3-C4 -72°; N2 on C3 axial; C8 on C7 equatorial; C10 on C11 axial | 0.0 |
| 2 | H12-N1-N2-C3 31°; N1-N2-C3-C4 -64°; N2 on C3 equatorial; C8 on C7 axial; C10 on C11 equatorial | 3.0 |
| 3 | H12-N1-N2-C3 -156°; N1-N2-C3-C4 -167°; N2 on C3 axial; C8 on C7 equatorial; C10 on C11 axial | 4.2 |
| 4 | H12-N1-N2-C3 85°; N1-N2-C3-C4 -170°; N2 on C3 axial; C8 on C7 equatorial; C10 on C11 axial | 7.2 |
| 5 | H12-N1-N2-C3 32°; N1-N2-C3-C4 -158°; N2 on C3 equatorial; C8 on C7 axial; C10 on C11 equatorial | 11.9 |

### CC(=O)N(C[Si@@](C)(CCO)Oc1cn[nH]n1)C(F)(F)F

| conformer | shape | energy above the lowest (kJ/mol) |
| --- | --- | --- |
| 1 | C1-C2-N4-C5 170°; C2-N4-C5-Si6 108°; N4-C5-Si6-C7 -162°; C5-Si6-C8-C9 -42°; Si6-C8-C9-O10 -35°; hydrogen bond O10-H···O3 1.92 Å | 0.0 |
| 2 | C1-C2-N4-C5 -171°; C2-N4-C5-Si6 109°; N4-C5-Si6-C7 80°; C5-Si6-C8-C9 -40°; Si6-C8-C9-O10 -46° | 7.6 |
| 3 | C1-C2-N4-C5 -176°; C2-N4-C5-Si6 93°; N4-C5-Si6-C7 -173°; C5-Si6-C8-C9 -71°; Si6-C8-C9-O10 -58° | 9.2 |
| 4 | C1-C2-N4-C5 176°; C2-N4-C5-Si6 -84°; N4-C5-Si6-C7 34°; C5-Si6-C8-C9 -73°; Si6-C8-C9-O10 174° | 11.6 |
| 5 | C1-C2-N4-C5 -177°; C2-N4-C5-Si6 89°; N4-C5-Si6-C7 -43°; C5-Si6-C8-C9 60°; Si6-C8-C9-O10 -176° | 13.9 |